**Reaction enthalpies from bond strengths (computed, gas phase, 298.15 K, bond dissociation enthalpies in kJ/mol, ±2 kJ/mol)**

C=C(C)C(=C=O)CSC + S → CSCS + C=C(C)C=C=O
Broken: C-C in C=C(C)C(=C=O)CSC 326.9, S-H in S 380.5
Formed: C-S in CSCS 280.5, C-H in C=C(C)C=C=O 407.0
ΔH = 707.4 - 687.5 = 19.9 kJ/mol

CCOC1(NC)CCNC1 + C → CNC + CCOC1CCNC1
Broken: N-C in CCOC1(NC)CCNC1 356.2, C-H in C 438.0
Formed: N-C in CNC 339.8, C-H in CCOC1CCNC1 402.0
ΔH = 794.2 - 741.8 = 52.4 kJ/mol